Calculated effects of one substituent (gas phase, 298.15 K, machine-learned potential, ±0.5 kcal/mol)

Bond dissociation enthalpy

{"substituent": "methyl", "molecule": "Cc1cccc(CCCN)c1", "product": "Cc1c[c]cc(CCCN)c1 + [H]", "bond_dissociation_enthalpy_kcal_per_mol": 112.2}
{"substituent": "fluoro", "molecule": "NCCCc1cccc(F)c1", "product": "NCCCc1c[c]cc(F)c1 + [H]", "bond_dissociation_enthalpy_kcal_per_mol": 112.6}
{"substituent": "carboxy", "molecule": "NCCCc1cccc(C(=O)O)c1", "product": "NCCCc1c[c]cc(C(=O)O)c1 + [H]", "bond_dissociation_enthalpy_kcal_per_mol": 112.7}
{"substituent": "benzyl", "molecule": "NCCCc1cccc(Cc2ccccc2)c1", "product": "NCCCc1c[c]cc(Cc2ccccc2)c1 + [H]", "bond_dissociation_enthalpy_kcal_per_mol": 112.2}
{"substituent": "methylthio", "molecule": "CSc1cccc(CCCN)c1", "product": "CSc1c[c]cc(CCCN)c1 + [H]", "bond_dissociation_enthalpy_kcal_per_mol": 112.2}
{"substituent": "H", "molecule": "NCCCc1ccccc1", "product": "NCCCc1c[c]ccc1 + [H]", "bond_dissociation_enthalpy_kcal_per_mol": 112.3}
{"substituent": "methylsulfonyl", "molecule": "CS(=O)(=O)c1cccc(CCCN)c1", "product": "CS(=O)(=O)c1c[c]cc(CCCN)c1 + [H]", "bond_dissociation_enthalpy_kcal_per_mol": 112.9}
{"substituent": "hydroxy", "molecule": "NCCCc1cccc(O)c1", "product": "NCCCc1c[c]cc(O)c1 + [H]", "bond_dissociation_enthalpy_kcal_per_mol": 112.4}

{"substituent": "methyl", "molecule": "CC(=O)CC(C)CC=O", "product": "CC(=O)CC(C)[CH]C=O + [H]", "bond_dissociation_enthalpy_kcal_per_mol": 90.4}
{"substituent": "amino", "molecule": "CC(=O)CC(N)CC=O", "product": "CC(=O)CC(N)[CH]C=O + [H]", "bond_dissociation_enthalpy_kcal_per_mol": 91.1}
{"substituent": "allyl", "molecule": "C=CCC(CC=O)CC(C)=O", "product": "C=CCC([CH]C=O)CC(C)=O + [H]", "bond_dissociation_enthalpy_kcal_per_mol": 90.0}
{"substituent": "4-(trifluoromethyl)phenyl", "molecule": "CC(=O)CC(CC=O)c1ccc(C(F)(F)F)cc1", "product": "CC(=O)CC([CH]C=O)c1ccc(C(F)(F)F)cc1 + [H]", "bond_dissociation_enthalpy_kcal_per_mol": 90.9}
{"substituent": "H", "molecule": "CC(=O)CCCC=O", "product": "CC(=O)CC[CH]C=O + [H]", "bond_dissociation_enthalpy_kcal_per_mol": 90.7}
{"substituent": "dimethylphosphino", "molecule": "CC(=O)CC(CC=O)P(C)C", "product": "CC(=O)CC([CH]C=O)P(C)C + [H]", "bond_dissociation_enthalpy_kcal_per_mol": 88.5}
{"substituent": "formyl", "molecule": "CC(=O)CC(C=O)CC=O", "product": "CC(=O)CC([CH]C=O)C=O + [H]", "bond_dissociation_enthalpy_kcal_per_mol": 91.2}
{"substituent": "carboxymethyl", "molecule": "CC(=O)CC(CC=O)CC(=O)O", "product": "CC(=O)CC([CH]C=O)CC(=O)O + [H]", "bond_dissociation_enthalpy_kcal_per_mol": 91.4}

Imine formation with methylamine with CN

{"substituent": "methoxy", "molecule": "COCC(=O)CF", "product": "CN=C(CF)COC + O", "reaction_enthalpy_kcal_per_mol": -1.1}
{"substituent": "fluoro", "molecule": "O=C(CF)CF", "product": "CN=C(CF)CF + O", "reaction_enthalpy_kcal_per_mol": -1.7}
{"substituent": "methyl", "molecule": "CCC(=O)CF", "product": "CCC(CF)=NC + O", "reaction_enthalpy_kcal_per_mol": 0.4}
{"substituent": "ethynyl", "molecule": "C#CCC(=O)CF", "product": "C#CCC(CF)=NC + O", "reaction_enthalpy_kcal_per_mol": -2.2}
{"substituent": "methylthio", "molecule": "CSCC(=O)CF", "product": "CN=C(CF)CSC + O", "reaction_enthalpy_kcal_per_mol": -0.8}
{"substituent": "hydroxymethyl", "molecule": "O=C(CF)CCO", "product": "CN=C(CF)CCO + O", "reaction_enthalpy_kcal_per_mol": -1.1}
{"substituent": "phenyl", "molecule": "O=C(CF)Cc1ccccc1", "product": "CN=C(CF)Cc1ccccc1 + O", "reaction_enthalpy_kcal_per_mol": -1.2}
{"substituent": "nitro", "molecule": "O=C(CF)C[N+](=O)[O-]", "product": "CN=C(CF)C[N+](=O)[O-] + O", "reaction_enthalpy_kcal_per_mol": -3.9}